# Calculated reaction thermochemistry (gas phase, 298.15 K, ±0.7 kcal/mol)

reaction	type	ΔH (kcal/mol)	Gibbs energy of reaction (kcal/mol)
N#Cc1ccnc(C2CC2)c1 + ClCl = N#Cc1ccnc(C2CC2)c1Cl + Cl	chlorination of the aromatic ring	-26.2	-25.6
N#Cc1ccnc(C2CC2)c1 + ClCl = N#Cc1cc(C2CC2)ncc1Cl + Cl	chlorination of the aromatic ring	-24.9	-24.4
N#Cc1ccnc(C2CC2)c1 + O = NC(=O)c1ccnc(C2CC2)c1	addition of water to the C≡N bond	-18.3	-6.9
N#Cc1ccnc(C2CC2)c1 + O[N+](=O)[O-] = N#Cc1cc(C2CC2)nc([N+](=O)[O-])c1 + O	nitration of the aromatic ring with nitric acid	-27.2	-25.9
N#Cc1ccnc(C2CC2)c1 + ClCl = N#Cc1ccnc(C2(Cl)CC2)c1 + Cl	chlorination of a saturated carbon	-27.6	-26.6
N#Cc1ccnc(C2CC2)c1 + C = C#N + Cc1ccnc(C2CC2)c1	exchange of groups with methane	8.3	7.2
N#Cc1ccnc(C2CC2)c1 + O[N+](=O)[O-] = N#Cc1ccnc(C2CC2)c1[N+](=O)[O-] + O	nitration of the aromatic ring with nitric acid	-20.3	-19.1
N#Cc1ccnc(C2CC2)c1 + [H][H] = CC(C)c1cc(C#N)ccn1	opening of the three-membered ring with hydrogen	-35.4	-27.6